Calculated enthalpies of isomers (isolated molecules, 298.15 K)

C8H10N2O2 (±2 kJ/mol):

isomer: ΔH relative to the lowest isomer listed (kJ/mol)
- CC(=O)NCC(=O)/C=C/CC#N: 0.0
- CC(=O)NC/C=C/C(=O)CC#N: 12.4
- CC(=O)CCC(=O)/N=C\CC#N: 19.2
- C=C[C@@H](CC#N)O/C=C/C(N)=O: 75.9
- CC#CCC(=O)/N=C\NC(C)=O: 76.6

C11H12N4O2S (±3 kJ/mol):

- CSCC(=O)Nc1ccc2cnc(NO)cc2n1: 0.0
- COc1cnsc1CNc1cc(N)cc(C=O)n1: 8.7
- C[C@@H](c1ccc(S(N)(=O)=O)cc1)c1cnncn1: 61.3
- O/N=C\COc1ccccc1SCn1ccnn1: 257.0

C12H16ClN (±1 kJ/mol):

- Cl[C@@H]1CCC[C@@H](Cc2ccccc2)N1: 0.0
- Cl[C@@H]1CCC[C@H](Cc2ccccc2)N1: 24.8

C8H14O2 (±0.8 kJ/mol):

- CO[C@@H]1CCC(=O)[C@@H](C)C1: 0.0
- CO[C@@H]1CCC(=O)[C@H](C)C1: 3.6

C13H23F2NO4S (±1.3 kJ/mol):

- O=S(=O)(N[C@@H]1CCO[C@H]1C(O)(F)F)C1CCCCCCC1: 0.0
- O=S(=O)(N[C@@H]1CCO[C@@H]1C(O)(F)F)C1CCCCCCC1: 3.6

C11H7F3N2 (±1.1 kJ/mol):

- N#Cc1ccc(/C=C/C=N/C(F)(F)F)cc1: 0.0
- N#Cc1ccc(/C=C/C=N\C(F)(F)F)cc1: 13.4
- N#Cc1ccc(/C=C\C=N\C(F)(F)F)cc1: 13.5
- N#Cc1ccc(/C=C\C=N/C(F)(F)F)cc1: 28.3

C13H17N4O3P (±4 kJ/mol):

- CN(O)c1ccccc1NC(=O)C[P@@](CO)n1ccnc1: 0.0
- Cc1ccc(N(C[N+](=O)[O-])c2oncc2NP(C)C)cc1: 276.6

C6H8BrFO (±0.8 kJ/mol):

- C=C[C@@H](Br)O/C=C/CF: 0.0
- C=C[C@@H](Br)O/C=C\CF: 2.1